## Vibrations of CN[C@@H]1C[C@@](N)(S(=O)(=O)c2nc(C(C)C)n[nH]2)c2c[nH]cc21, C13H20N6O2S (calculated, isolated molecules, harmonic)

Frequencies (harmonic, cm-1): 22, 30, 38, 59, 72, 92, 104, 107, 132, 140, 174, 205, 222, 229, 234, 251, 255, 265, 275, 298, 319, 322, 338, 351, 374, 414, 448, 475, 498, 512, 526, 546, 555, 589, 627, 632, 666, 676, 691, 717, 727, 746, 782, 786, 801, 820, 909, 918, 924, 934, 937, 979, 1000, 1004, 1011, 1024, 1049, 1066, 1073, 1084, 1139, 1142, 1150, 1155, 1165, 1171, 1202, 1206, 1209, 1235, 1248, 1269, 1299, 1310, 1325, 1333, 1350, 1359, 1365, 1370, 1386, 1401, 1419, 1437, 1458, 1470, 1476, 1483, 1492, 1495, 1498, 1499, 1503, 1510, 1523, 1527, 1551, 1570, 1632, 1676, 2984, 3034, 3041, 3046, 3050, 3070, 3076, 3107, 3112, 3118, 3122, 3125, 3126, 3261, 3277, 3480, 3510, 3563, 3648, 3681
Zero-point energy: 9.391 eV
Entropy at 298.15 K (vibrations below 60 cm^-1 counted as 60): 633.8 J/(mol K)
Rotational constants (GHz): 0.521, 0.181, 0.160